Relaxed molecules, calculated positions (Å). Atoms in no particular order

Positions:
O1 -1.895 0.274 -1.733
H2 -2.996 0.446 0.590
C3 0.067 -0.170 1.487
H4 -0.392 -0.540 -2.897
C5 1.369 0.563 1.738
H6 1.819 0.195 2.657
H7 -2.053 -0.906 -3.432
N8 -0.961 0.537 0.975
H9 -0.624 2.580 1.382
H10 -2.806 -1.459 -1.062
C11 -1.406 -0.142 -2.989
H12 1.301 1.647 1.768
O13 1.788 0.352 -0.827
H14 -1.786 2.220 0.104
C15 -0.838 1.925 0.538
C16 -1.964 -0.799 -0.819
O17 0.006 -1.372 1.726
H18 3.517 -1.549 1.558
H19 -1.042 -1.388 -0.852
S20 2.516 0.235 0.406
C21 -2.137 -0.222 0.568
H22 3.585 -1.706 -0.221
H23 2.053 -2.055 0.655
C24 2.959 -1.456 0.631
O25 3.673 1.048 0.634
H26 -0.074 2.034 -0.228
H27 -2.287 -1.027 1.281
H28 -1.390 0.730 -3.636

Bonds of each atom but hydrogen, with their lengths:
O1: C11 1.411, C16 1.411
C3: C5 1.515, N8 1.349, O17 1.227
C5: C3 1.515, H6 1.087, H12 1.087, S20 1.788
N8: C3 1.349, C15 1.460, C21 1.458
C11: O1 1.411, H4 1.093, H7 1.095, H28 1.086
O13: S20 1.437
C15: N8 1.460, H9 1.090, H14 1.084, H26 1.087
C16: O1 1.411, H10 1.097, H19 1.095, C21 1.512
O17: C3 1.227
S20: C5 1.788, O13 1.437, C24 1.762, O25 1.432
C21: H2 1.088, N8 1.458, C16 1.512, H27 1.086
C24: H18 1.086, S20 1.762, H22 1.086, H23 1.086
O25: S20 1.432

Double bonds: C3=O17, O13=S20, S20=O25

SMILES: COCCN(C)C(=O)CS(C)(=O)=O

Atoms in the order of the SMILES: C11, O1, C16, C21, N8, C15, C3, O17, C5, S20, C24, O13, O25


Positions:
O1 1.791 1.375 -1.095
C2 -0.747 -0.462 -0.032
H3 -1.257 -1.272 -0.549
H4 -0.760 0.582 2.075
C5 0.903 0.663 -0.724
N6 -0.459 0.688 -0.880
H7 1.190 -1.528 -0.395
H8 -1.070 1.348 -1.330
F9 1.296 -0.571 1.361
C10 0.795 -0.643 0.097
S11 -1.683 -0.178 1.474

Bonds of each atom but hydrogen, with their lengths:
O1: C5 1.197
C2: H3 1.088, N6 1.458, C10 1.558, S11 1.796
C5: O1 1.197, N6 1.371, C10 1.546
N6: C2 1.458, C5 1.371, H8 1.006
F9: C10 1.362
C10: C2 1.558, C5 1.546, H7 1.087, F9 1.362
S11: C2 1.796, H4 1.338

Double bond: O1=C5

SMILES: O=C1N[C@H](S)[C@@H]1F

Atoms in the order of the SMILES: O1, C5, N6, C2, S11, C10, F9


Positions:
C1 -0.989 -0.808 -1.906
H2 -1.431 -2.698 -0.996
C3 -1.185 2.138 3.032
H4 0.428 -0.111 0.068
C5 0.844 -0.124 3.398
H6 1.227 0.293 4.331
C7 -2.037 -0.057 -1.140
H8 -0.872 2.601 3.968
H9 1.485 -0.301 -4.185
H10 1.649 -0.699 2.938
H11 -2.447 0.743 -1.764
C12 -0.795 -2.173 -1.696
H13 -2.294 1.107 0.699
H14 -2.875 -0.720 -0.912
H15 0.039 -0.816 3.644
H16 2.487 1.899 1.434
C17 -0.157 -0.143 -2.808
H18 -1.558 2.929 2.380
N19 2.897 -3.463 -4.527
C20 1.651 2.410 1.911
Si21 0.246 1.226 2.252
C22 -0.300 0.456 0.647
C23 0.844 -0.820 -3.488
H24 1.333 3.218 1.252
H25 2.019 2.856 2.837
H26 -2.014 1.466 3.256
H27 -0.295 0.916 -2.976
H28 0.347 -3.922 -2.204
C29 -1.539 0.549 0.151
C30 2.060 -2.893 -3.966
C31 0.202 -2.864 -2.368
C32 1.026 -2.186 -3.266

Bonds of each atom but hydrogen, with their lengths:
C1: C7 1.500, C12 1.395, C17 1.396
C3: H8 1.090, H18 1.091, Si21 1.868, H26 1.090
C5: H6 1.091, H10 1.091, H15 1.090, Si21 1.869
C7: C1 1.500, H11 1.094, H14 1.093, C29 1.511
C12: C1 1.395, H2 1.082, C31 1.387
C17: C1 1.396, C23 1.387, H27 1.081
N19: C30 1.158
C20: H16 1.090, Si21 1.869, H24 1.090, H25 1.092
Si21: C3 1.868, C5 1.869, C20 1.869, C22 1.862
C22: H4 1.089, Si21 1.862, C29 1.338
C23: H9 1.080, C17 1.387, C32 1.396
C29: C7 1.511, H13 1.087, C22 1.338
C30: N19 1.158, C32 1.435
C31: C12 1.387, H28 1.080, C32 1.395
C32: C23 1.396, C30 1.435, C31 1.395

Double bond: C22=C29
Triple bond: N19#C30
Aromatic bonds: C1:C12, C1:C17, C12:C31, C17:C23, C23:C32, C31:C32

SMILES: C[Si](C)(C)/C=C/Cc1ccc(C#N)cc1

Atoms in the order of the SMILES: C3, Si21, C20, C5, C22, C29, C7, C1, C17, C23, C32, C30, N19, C31, C12